Effects of one substituent (computed, gas phase, 298.15 K, ±2 kJ/mol):

**Bond dissociation enthalpy**

{"substituent": "acetyl", "molecule": "CC(=O)COC(C)=O", "product": "CC(=O)[CH]OC(C)=O + [H]", "bond_dissociation_enthalpy_kj_per_mol": 376}
{"substituent": "oxiranyl", "molecule": "CC(=O)OCC1CO1", "product": "CC(=O)O[CH]C1CO1 + [H]", "bond_dissociation_enthalpy_kj_per_mol": 401}
{"substituent": "2-furyl", "molecule": "CC(=O)OCc1ccco1", "product": "CC(=O)O[CH]c1ccco1 + [H]", "bond_dissociation_enthalpy_kj_per_mol": 361}
{"substituent": "4-aminophenyl", "molecule": "CC(=O)OCc1ccc(N)cc1", "product": "CC(=O)O[CH]c1ccc(N)cc1 + [H]", "bond_dissociation_enthalpy_kj_per_mol": 361}
{"substituent": "acetamido", "molecule": "CC(=O)NCOC(C)=O", "product": "CC(=O)N[CH]OC(C)=O + [H]", "bond_dissociation_enthalpy_kj_per_mol": 411}
{"substituent": "cyano", "molecule": "CC(=O)OCC#N", "product": "CC(=O)O[CH]C#N + [H]", "bond_dissociation_enthalpy_kj_per_mol": 378}
{"substituent": "formyl", "molecule": "CC(=O)OCC=O", "product": "CC(=O)O[CH]C=O + [H]", "bond_dissociation_enthalpy_kj_per_mol": 372}
{"substituent": "methoxymethyl", "molecule": "COCCOC(C)=O", "product": "COC[CH]OC(C)=O + [H]", "bond_dissociation_enthalpy_kj_per_mol": 412}
{"substituent": "hydroxymethyl", "molecule": "CC(=O)OCCO", "product": "CC(=O)O[CH]CO + [H]", "bond_dissociation_enthalpy_kj_per_mol": 415}
{"substituent": "tert-butyl", "molecule": "CC(=O)OCC(C)(C)C", "product": "CC(=O)O[CH]C(C)(C)C + [H]", "bond_dissociation_enthalpy_kj_per_mol": 413}
{"substituent": "H", "molecule": "methyl acetate (COC(C)=O)", "product": "[CH2]OC(C)=O + [H]", "bond_dissociation_enthalpy_kj_per_mol": 416}
{"substituent": "cyclopropyl", "molecule": "CC(=O)OCC1CC1", "product": "CC(=O)O[CH]C1CC1 + [H]", "bond_dissociation_enthalpy_kj_per_mol": 403}

**Deprotonation enthalpy**

{"substituent": "ethyl", "molecule": "C#Cc1cccc(C(=O)NCCC)c1", "product": "C#Cc1cccc(C(=O)[N-]CCC)c1", "deprotonation_enthalpy_kj_per_mol": 1464}
{"substituent": "ethynyl", "molecule": "C#CCNC(=O)c1cccc(C#C)c1", "product": "C#CC[N-]C(=O)c1cccc(C#C)c1", "deprotonation_enthalpy_kj_per_mol": 1441}
{"substituent": "methoxycarbonyl", "molecule": "C#Cc1cccc(C(=O)NCC(=O)OC)c1", "product": "C#Cc1cccc(C(=O)[N-]CC(=O)OC)c1", "deprotonation_enthalpy_kj_per_mol": 1454}
{"substituent": "acetyl", "molecule": "C#Cc1cccc(C(=O)NCC(C)=O)c1", "product": "C#Cc1cccc(C(=O)[N-]CC(C)=O)c1", "deprotonation_enthalpy_kj_per_mol": 1435}
{"substituent": "phenyl", "molecule": "C#Cc1cccc(C(=O)NCc2ccccc2)c1", "product": "C#Cc1cccc(C(=O)[N-]Cc2ccccc2)c1", "deprotonation_enthalpy_kj_per_mol": 1448}
{"substituent": "tert-butyl", "molecule": "C#Cc1cccc(C(=O)NCC(C)(C)C)c1", "product": "C#Cc1cccc(C(=O)[N-]CC(C)(C)C)c1", "deprotonation_enthalpy_kj_per_mol": 1459}
{"substituent": "dimethylamino", "molecule": "C#Cc1cccc(C(=O)NCN(C)C)c1", "product": "C#Cc1cccc(C(=O)[N-]CN(C)C)c1", "deprotonation_enthalpy_kj_per_mol": 1457}
{"substituent": "hydroxymethyl", "molecule": "C#Cc1cccc(C(=O)NCCO)c1", "product": "C#Cc1cccc(C(=O)[N-]CCO)c1", "deprotonation_enthalpy_kj_per_mol": 1429}
{"substituent": "methylsulfonyl", "molecule": "C#Cc1cccc(C(=O)NCS(C)(=O)=O)c1", "product": "C#Cc1cccc(C(=O)[N-]CS(C)(=O)=O)c1", "deprotonation_enthalpy_kj_per_mol": 1397}
{"substituent": "vinyl", "molecule": "C#Cc1cccc(C(=O)NCC=C)c1", "product": "C#Cc1cccc(C(=O)[N-]CC=C)c1", "deprotonation_enthalpy_kj_per_mol": 1455}
{"substituent": "formyl", "molecule": "C#Cc1cccc(C(=O)NCC=O)c1", "product": "C#Cc1cccc(C(=O)[N-]CC=O)c1", "deprotonation_enthalpy_kj_per_mol": 1432}
{"substituent": "carboxy", "molecule": "C#Cc1cccc(C(=O)NCC(=O)O)c1", "product": "C#Cc1cccc(C(=O)[N-]CC(=O)O)c1", "deprotonation_enthalpy_kj_per_mol": 1386}

**Proton affinity**

{"substituent": "mercapto", "molecule": "CS(=O)(=O)c1cccc(C(=O)NCS)c1", "product": "CS(=O)(=O)c1cccc(C(=[OH+])NCS)c1", "proton_affinity_kj_per_mol": 869}
{"substituent": "dimethylamino", "molecule": "CN(C)CNC(=O)c1cccc(S(C)(=O)=O)c1", "product": "CN(C)CNC(=[OH+])c1cccc(S(C)(=O)=O)c1", "proton_affinity_kj_per_mol": 892}
{"substituent": "tert-butyl", "molecule": "CC(C)(C)CNC(=O)c1cccc(S(C)(=O)=O)c1", "product": "CC(C)(C)CNC(=[OH+])c1cccc(S(C)(=O)=O)c1", "proton_affinity_kj_per_mol": 899}
{"substituent": "methylsulfonyl", "molecule": "CS(=O)(=O)CNC(=O)c1cccc(S(C)(=O)=O)c1", "product": "CS(=O)(=O)CNC(=[OH+])c1cccc(S(C)(=O)=O)c1", "proton_affinity_kj_per_mol": 874}
{"substituent": "cyano", "molecule": "CS(=O)(=O)c1cccc(C(=O)NCC#N)c1", "product": "CS(=O)(=O)c1cccc(C(=[OH+])NCC#N)c1", "proton_affinity_kj_per_mol": 844}
{"substituent": "methyl", "molecule": "CCNC(=O)c1cccc(S(C)(=O)=O)c1", "product": "CCNC(=[OH+])c1cccc(S(C)(=O)=O)c1", "proton_affinity_kj_per_mol": 892}
{"substituent": "bromo", "molecule": "CS(=O)(=O)c1cccc(C(=O)NCBr)c1", "product": "CS(=O)(=O)c1cccc(C(=[OH+])NCBr)c1", "proton_affinity_kj_per_mol": 859}
{"substituent": "nitro", "molecule": "CS(=O)(=O)c1cccc(C(=O)NC[N+](=O)[O-])c1", "product": "CS(=O)(=O)c1cccc(C(=[OH+])NC[N+](=O)[O-])c1", "proton_affinity_kj_per_mol": 843}
{"substituent": "isopropyl", "molecule": "CC(C)CNC(=O)c1cccc(S(C)(=O)=O)c1", "product": "CC(C)CNC(=[OH+])c1cccc(S(C)(=O)=O)c1", "proton_affinity_kj_per_mol": 897}
{"substituent": "carbamoyl", "molecule": "CS(=O)(=O)c1cccc(C(=O)NCC(N)=O)c1", "product": "CS(=O)(=O)c1cccc(C(=[OH+])NCC(N)=O)c1", "proton_affinity_kj_per_mol": 919}
{"substituent": "cyclopropyl", "molecule": "CS(=O)(=O)c1cccc(C(=O)NCC2CC2)c1", "product": "CS(=O)(=O)c1cccc(C(=[OH+])NCC2CC2)c1", "proton_affinity_kj_per_mol": 900}
{"substituent": "acetoxy", "molecule": "CC(=O)OCNC(=O)c1cccc(S(C)(=O)=O)c1", "product": "CC(=O)OCNC(=[OH+])c1cccc(S(C)(=O)=O)c1", "proton_affinity_kj_per_mol": 907}